## Isomers, calculated (gas phase, 298.15 K, from a machine-learned potential, ±0.01 eV)

### C4H6ClNO2

{"isomer": "O=C(CCCl)/N=C\\O", "relative_enthalpy_ev": 0.000}
{"isomer": "O=C(CCCl)/N=C/O", "relative_enthalpy_ev": 0.136}

### C14H25NO

{"isomer": "C1CC[C@H]2[C@H](CC[C@H]3COCC[C@@H]32)CNC1", "relative_enthalpy_ev": 0.000}
{"isomer": "C1CC[C@H]2[C@H](CC[C@@H]3COCC[C@@H]32)CNC1", "relative_enthalpy_ev": 0.051}
{"isomer": "C1CC[C@H]2[C@@H](CC[C@H]3COCC[C@H]32)CNC1", "relative_enthalpy_ev": 0.052}
{"isomer": "C1CC[C@H]2[C@H](CC[C@H]3COCC[C@H]32)CNC1", "relative_enthalpy_ev": 0.368}